**Conformers, calculated (gas phase, atoms numbered as in the SMILES, hydrogens last, ±0.1 kcal/mol)**

CO[C@@H](NN)C(C)(C)N1CC[C@@H](/C=C\C(F)(F)F)C1:

conformer  shape                                                                                        relative energy (kcal/mol)
1          C1-O2-C3-N4 113°; O2-C3-N4-N5 -55°; C3-N4-N5-H25 82°; O2-C3-C6-C7 173°; C3-C6-N9-C10 -161°   0.00
2          C1-O2-C3-N4 112°; O2-C3-N4-N5 -55°; C3-N4-N5-H25 81°; O2-C3-C6-C7 -55°; C3-C6-N9-C10 -52°    1.64
3          C1-O2-C3-N4 142°; O2-C3-N4-N5 -56°; C3-N4-N5-H25 32°; O2-C3-C6-C7 -172°; C3-C6-N9-C10 -166°  1.87
4          C1-O2-C3-N4 67°; O2-C3-N4-N5 43°; C3-N4-N5-H25 95°; O2-C3-C6-C7 -51°; C3-C6-N9-C10 81°       1.96
5          C1-O2-C3-N4 -69°; O2-C3-N4-N5 -52°; C3-N4-N5-H25 -89°; O2-C3-C6-C7 -87°; C3-C6-N9-C10 -179°  3.57

CO[C@@H](NN)C(C)(C)N1CC[C@H](/C=C/C(F)(F)F)C1:

conformer  shape                                                                                                                       relative energy (kcal/mol)
1          C1-O2-C3-N4 113°; O2-C3-N4-N5 -55°; C3-N4-N5-H25 82°; O2-C3-C6-C7 54°; C3-C6-N9-C10 -161°                                   0.00
2          C1-O2-C3-N4 126°; O2-C3-N4-N5 -48°; C3-N4-N5-H25 33°; O2-C3-C6-C7 52°; C3-C6-N9-C10 -164°                                   1.03
3          C1-O2-C3-N4 65°; O2-C3-N4-N5 -134°; C3-N4-N5-H25 149°; O2-C3-C6-C7 167°; C3-C6-N9-C10 71°; hydrogen bond N4-H···N9 2.25 Å   1.13
4          C1-O2-C3-N4 116°; O2-C3-N4-N5 -60°; C3-N4-N5-H25 -162°; O2-C3-C6-C7 -59°; C3-C6-N9-C10 -45°                                 1.63
5          C1-O2-C3-N4 62°; O2-C3-N4-N5 -100°; C3-N4-N5-H25 146°; O2-C3-C6-C7 -60°; C3-C6-N9-C10 172°; hydrogen bond N4-H···N9 2.24 Å  2.69

CO[C@@H](NN)C(C)(C)N1CC[C@H](/C=C\C(F)(F)F)C1:

conformer  shape                                                                                                                     relative energy (kcal/mol)
1          C1-O2-C3-N4 115°; O2-C3-N4-N5 -55°; C3-N4-N5-H25 -160°; O2-C3-C6-C7 54°; C3-C6-N9-C10 -163°                               0.00
2          C1-O2-C3-N4 61°; O2-C3-N4-N5 -127°; C3-N4-N5-H25 84°; O2-C3-C6-C7 163°; C3-C6-N9-C10 66°; hydrogen bond N4-H···N9 2.21 Å  1.73
3          C1-O2-C3-N4 66°; O2-C3-N4-N5 44°; C3-N4-N5-H25 96°; O2-C3-C6-C7 66°; C3-C6-N9-C10 -48°                                    2.01
4          C1-O2-C3-N4 128°; O2-C3-N4-N5 -57°; C3-N4-N5-H25 34°; O2-C3-C6-C7 -72°; C3-C6-N9-C10 -162°                                3.24
5          C1-O2-C3-N4 130°; O2-C3-N4-N5 -81°; C3-N4-N5-H25 81°; O2-C3-C6-C7 159°; C3-C6-N9-C10 62°                                  4.24

COCC(=O)CCC(=O)C#N:

conformer  shape                                                                                       relative energy (kcal/mol)
1          C1-O2-C3-C4 -178°; O2-C3-C4-O5 -167°; C3-C4-C6-C7 172°; C4-C6-C7-C8 -68°; C6-C7-C8-O9 -11°  0.00
2          C1-O2-C3-C4 76°; O2-C3-C4-O5 -151°; C3-C4-C6-C7 -172°; C4-C6-C7-C8 68°; C6-C7-C8-O9 9°      0.22
3          C1-O2-C3-C4 -79°; O2-C3-C4-O5 150°; C3-C4-C6-C7 -167°; C4-C6-C7-C8 67°; C6-C7-C8-O9 9°      0.88
4          C1-O2-C3-C4 -76°; O2-C3-C4-O5 7°; C3-C4-C6-C7 -153°; C4-C6-C7-C8 66°; C6-C7-C8-O9 1°        1.20
5          C1-O2-C3-C4 180°; O2-C3-C4-O5 -176°; C3-C4-C6-C7 -179°; C4-C6-C7-C8 -180°; C6-C7-C8-O9 1°   1.24

CS[C@@H]1CCC=C1N(C)C:

conformer  shape                                relative energy (kcal/mol)
1          C1-S2-C3-C4 67°; C6-C7-N8-C9 148°    0.00
2          C1-S2-C3-C4 -74°; C6-C7-N8-C9 150°   0.90
3          C1-S2-C3-C4 55°; C6-C7-N8-C9 -152°   1.42
4          C1-S2-C3-C4 -78°; C6-C7-N8-C9 -9°    1.57
5          C1-S2-C3-C4 -176°; C6-C7-N8-C9 136°  1.60

CC(C)CC(=O)NCC1CC1:

conformer  shape                                                                                       relative energy (kcal/mol)
1          C1-C2-C4-C5 174°; C2-C4-C5-O6 -57°; C4-C5-N7-C8 -175°; C5-N7-C8-C9 93°; N7-C8-C9-C10 -78°   0.00
2          C1-C2-C4-C5 65°; C2-C4-C5-O6 51°; C4-C5-N7-C8 178°; C5-N7-C8-C9 -117°; N7-C8-C9-C10 -82°    0.56
3          C1-C2-C4-C5 64°; C2-C4-C5-O6 51°; C4-C5-N7-C8 -179°; C5-N7-C8-C9 -153°; N7-C8-C9-C10 -151°  0.56
4          C1-C2-C4-C5 174°; C2-C4-C5-O6 -47°; C4-C5-N7-C8 174°; C5-N7-C8-C9 -79°; N7-C8-C9-C10 -152°  0.57
5          C1-C2-C4-C5 178°; C2-C4-C5-O6 99°; C4-C5-N7-C8 169°; C5-N7-C8-C9 -79°; N7-C8-C9-C10 -81°    1.33